Enthalpies of isomers, computed (isolated molecules, 298.15 K)

C9H19PS (±0.5 kcal/mol)

isomer	relative enthalpy (kcal/mol)
CS[C@@H]1CC[C@@H](P(C)C)CC1	0.0
CC(C)C[P@](C)[C@@H]1CCSC1	2.7

C6H8N2O (±0.19 kcal/mol)

isomer	relative enthalpy (kcal/mol)
C[C@H]1C(=O)N[C@@H]1CC#N	0.0
C[C@H]1C(=O)N[C@H]1CC#N	0.8

C6H12O2 (±0.4 kcal/mol)

isomer	relative enthalpy (kcal/mol)
CC(C)(C)COC=O	0.0
COC/C=C/COC	49.7

C13H16O3S (±0.7 kcal/mol)

isomer	relative enthalpy (kcal/mol)
O=C(Oc1cccc(CCO)c1)[C@H]1CCSC1	0.0
CC(C)(C)c1cc2ccc(S(C)(=O)=O)cc2o1	6.6
CC(C)(C)c1ccc2cc(S(C)(=O)=O)oc2c1	16.3
COc1ccc(CC(=S)OCCC(C)=O)cc1	20.0
CS(=O)(=O)[C@H]1CCC=C[C@@H]1Oc1ccccc1	23.5
CS[C@H](C)Oc1ccccc1OC(=O)C1CC1	25.2
C=C[C@H](OC(=O)C[S@](C)=O)c1ccc(C)cc1	26.4
C=C[C@H](OC/C=C/c1ccccc1)S(C)(=O)=O	46.4
COc1ccc(/C=C(\C2CC2)S(C)(=O)=O)cc1	50.7
C=C[C@H](O/C=C\c1ccc(OC)cc1)[S@](C)=O	66.1
C=CO[C@H](/C=C/[S@@](C)=O)c1ccc(OC)cc1	67.2
c1cc2c(c(SCC3COOC3)c1)CCCO2	74.4

C15H22FN5OS (±0.3 kcal/mol)

isomer	relative enthalpy (kcal/mol)
CN([C@H]1NCC[C@@H]1NO)[C@]12CCS[C@H]1CCc1ncnc(F)c12	0.0
CN([C@H]1NCC[C@H]1NO)[C@@]12CCS[C@@H]1CCc1ncnc(F)c12	3.2
CN([C@H]1NCC[C@@H]1NO)[C@]12CCS[C@@H]1CCc1ncnc(F)c12	7.0
CN([C@H]1NCC[C@H]1NO)[C@]12CCS[C@@H]1CCc1ncnc(F)c12	7.8

C12H15N3O (±0.3 kcal/mol)

isomer	relative enthalpy (kcal/mol)
C(=C/[C@H]1C[C@@H]2OCCC[C@H]12)/c1cncnn1	0.0
C(=C/[C@H]1C[C@H]2OCCC[C@@H]12)/c1cncnn1	2.4
C(=C/[C@H]1C[C@H]2OCCC[C@H]12)/c1cncnn1	8.1
C(=C/[C@H]1C[C@@H]2OCCC[C@@H]12)/c1cncnn1	9.3

C6H11NO (±0.18 kcal/mol)

isomer	relative enthalpy (kcal/mol)
N[C@H](O)/C=C/C1CC1	0.0
N[C@H](O)/C=C\C1CC1	1.2

C7H10Si (±0.18 kcal/mol)

isomer	relative enthalpy (kcal/mol)
CC#C/C=C\C=C\[SiH3]	0.0
CC#C/C=C/C=C/[SiH3]	0.1
CC#C/C=C\C=C/[SiH3]	1.7
CC#C/C=C/C=C\[SiH3]	1.7